Effects of one substituent (computed, isolated molecules, 298.15 K, machine-learned potential, ±2 kJ/mol)

Bond dissociation enthalpy

| substituent | molecule | product | bond dissociation enthalpy (kJ/mol) |
| --- | --- | --- | --- |
| 4-pyridyl | CC(=O)N(C)Cc1ccncc1 | C[N]C(C)=O + [CH2]c1ccncc1 | 328 |
| dimethylamino | CC(=O)N(C)CN(C)C | C[N]C(C)=O + [CH2]N(C)C | 350 |
| cyclopropyl | CC(=O)N(C)CC1CC1 | C[N]C(C)=O + [CH2]C1CC1 | 364 |
| carboxymethyl | CC(=O)N(C)CCC(=O)O | C[N]C(C)=O + [CH2]CC(=O)O | 379 |
| hydroxy | CC(=O)N(C)CO | C[N]C(C)=O + [CH2]O | 384 |

Deprotonation enthalpy

| substituent | molecule | product | deprotonation enthalpy (kJ/mol) |
| --- | --- | --- | --- |
| carboxy | O=C(O)CC#CC[N+](=O)[O-] | O=C(O)CC#C[CH-][N+](=O)[O-] | 1365 |
| cyano | N#CCC#CC[N+](=O)[O-] | N#CCC#C[CH-][N+](=O)[O-] | 1395 |
| formyl | O=CCC#CC[N+](=O)[O-] | O=CCC#C[CH-][N+](=O)[O-] | 1403 |
| acetyl | CC(=O)CC#CC[N+](=O)[O-] | CC(=O)CC#C[CH-][N+](=O)[O-] | 1403 |
| cyclopropyl | O=[N+]([O-])CC#CCC1CC1 | O=[N+]([O-])[CH-]C#CCC1CC1 | 1424 |

Proton affinity

| substituent | molecule | product | proton affinity (kJ/mol) |
| --- | --- | --- | --- |
| trifluoromethyl | O=C(O)c1ccncc1C(F)(F)F | O=C(O)c1cc[nH+]cc1C(F)(F)F | 881 |
| fluoro | O=C(O)c1ccncc1F | O=C(O)c1cc[nH+]cc1F | 888 |
| bromo | O=C(O)c1ccncc1Br | O=C(O)c1cc[nH+]cc1Br | 896 |
| carboxy | O=C(O)c1ccncc1C(=O)O | O=C(O)c1cc[nH+]cc1C(=O)O | 898 |
| phenyl | O=C(O)c1ccncc1-c1ccccc1 | O=C(O)c1cc[nH+]cc1-c1ccccc1 | 930 |